# Computed tautomeric equilibria (isolated molecules, 298.15 K, machine-learned potential, ±0.6 kcal/mol)

tautomer A	tautomer B	ΔH (A to B) (kcal/mol)	ΔG (A to B) (kcal/mol)
COCNC(O)=C(N)c1ccccc1	COCNC(=O)C(N)c1ccccc1	-21.8	-21.3
COCNC(O)C(=N)c1ccccc1	COCNC(=O)C(N)c1ccccc1	-19.4	-19.5
COCN=C(O)C(N)c1ccccc1	COCNC(=O)C(N)c1ccccc1	-15.5	-15.5
COc1ccc(CNC(O)C(N)=C(C)C)cc1	COc1ccc(CNC(=O)C(N)C(C)C)cc1	-26.9	-25.9
COc1ccc(CN=C(O)C(N)C(C)C)cc1	COc1ccc(CNC(=O)C(N)C(C)C)cc1	-17.3	-17.1
COc1ccc(CNC(O)C(=N)C(C)C)cc1	COc1ccc(CNC(=O)C(N)C(C)C)cc1	-21.4	-21.1
COc1ccc(CNC(O)=C(N)C(C)C)cc1	COc1ccc(CNC(=O)C(N)C(C)C)cc1	-23.5	-23.6
CP(C)C(=N)C(O)NC=CO	CP(C)C(N)C(=O)NCC=O	-28.8	-29.5
CP(C)C(N)C(O)=NC=CO	CP(C)C(N)C(=O)NCC=O	-16.1	-16.2
CP(C)C(N)=C(O)NCC=O	CP(C)C(N)C(=O)NCC=O	-19.2	-19.2
CP(C)C(N)C(=O)NC=CO	CP(C)C(N)C(=O)NCC=O	-5.9	-6.5
CP(C)CNC(O)C(=N)C(F)(F)F	CP(C)CNC(=O)C(N)C(F)(F)F	-27.5	-27.2
CP(C)CN=C(O)C(N)C(F)(F)F	CP(C)CNC(=O)C(N)C(F)(F)F	-13.4	-13.3
CP(C)CNC(O)=C(N)C(F)(F)F	CP(C)CNC(=O)C(N)C(F)(F)F	-19.4	-18.9
CP(C)CNC(O)C=N	CP(C)CNC(=O)CN	-24.2	-24.1
CP(C)CNC(O)=CN	CP(C)CNC(=O)CN	-26.7	-26.5
CP(C)CN=C(O)CN	CP(C)CNC(=O)CN	-14.0	-14.1
CS(=O)(=O)C(N)=C(O)NCBr	CS(=O)(=O)C(N)C(=O)NCBr	-14.0	-14.1
CS(=O)(=O)C(=N)C(O)NCBr	CS(=O)(=O)C(N)C(=O)NCBr	-28.6	-28.2
CS(=O)(=O)C(N)C(O)=NCBr	CS(=O)(=O)C(N)C(=O)NCBr	-15.4	-15.1
CS(=O)(=O)C(N)C(O)=NCC#N	CS(=O)(=O)C(N)C(=O)NCC#N	-13.4	-13.1
CS(=O)(=O)C(=N)C(O)NCC#N	CS(=O)(=O)C(N)C(=O)NCC#N	-26.9	-26.5
CS(=O)(=O)C(N)=C(O)NCC#N	CS(=O)(=O)C(N)C(=O)NCC#N	-15.0	-15.2
CS(=O)(=O)C(N)C(O)=NCC(=O)O	CS(=O)(=O)C(N)C(=O)NCC(=O)O	-16.6	-16.5
CS(=O)(=O)C(=N)C(O)NC=C(O)O	CS(=O)(=O)C(N)C(=O)NCC(=O)O	-50.0	-50.0
CS(=O)(=O)C(N)C(=O)NC=C(O)O	CS(=O)(=O)C(N)C(=O)NCC(=O)O	-23.0	-22.9
CS(=O)(=O)C(N)C(O)=NC=C(O)O	CS(=O)(=O)C(N)C(=O)NCC(=O)O	-32.5	-32.2